Computed geometry and vibrations (isolated molecules, Å, at the energy minimum):

O=S(=O)(Nc1cccnn1)[C@](CO)(CCO)c1nnsn1, C9H12N6O4S2

Frequencies (harmonic, cm-1): 16, 33, 52, 62, 74, 87, 132, 144, 162, 172, 181, 214, 245, 262, 275, 294, 296, 311, 331, 347, 365, 387, 462, 503, 512, 514, 552, 557, 578, 591, 631, 639, 649, 665, 679, 740, 761, 809, 818, 847, 858, 874, 884, 904, 939, 956, 965, 1010, 1014, 1036, 1040, 1067, 1095, 1104, 1122, 1129, 1154, 1183, 1199, 1200, 1202, 1240, 1260, 1305, 1311, 1352, 1359, 1380, 1411, 1418, 1428, 1432, 1452, 1470, 1474, 1476, 1487, 1507, 1508, 1609, 1627, 3016, 3041, 3070, 3099, 3101, 3153, 3197, 3212, 3238, 3551, 3749, 3783
Zero-point energy: 151.0 kcal/mol
Entropy at 298.15 K (vibrations below 60 cm^-1 counted as 60): 591.3 J/(mol K)
Rotational constants (GHz): 0.400, 0.248, 0.212

33
O=S(=O)(Nc1cccnn1)[C@](CO)(CCO)c1nnsn1 C9H12N6O4S2
C 0.43 0.82 0.82
O 0.65 0.38 -3.01
N -0.36 0.01 1.51
H 2.67 -2.49 0.72
O -0.80 1.82 -1.58
H 2.68 2.23 0.88
S -0.08 0.61 -1.82
C -4.01 -1.31 1.04
H -2.94 1.26 -0.88
N -0.10 2.26 2.42
H 2.36 -1.00 1.62
H -4.68 0.74 0.88
H 2.82 0.96 -1.62
C -3.97 -0.00 0.54
N -1.17 -0.62 -1.74
N 0.59 2.08 1.33
O 3.13 1.63 0.27
C -3.03 0.29 -0.42
C -2.18 -0.76 -0.77
H 3.98 -0.04 0.41
S -0.90 0.86 2.76
H 1.81 2.34 -1.15
H 0.68 -1.68 -0.16
H -4.73 -1.60 1.79
N -3.20 -2.27 0.62
C 1.55 -1.07 -0.39
C 2.24 1.40 -0.81
H -0.77 -1.51 -2.01
N -2.27 -1.99 -0.28
C 1.11 0.40 -0.45
O 3.93 -0.99 0.26
C 2.63 -1.40 0.63
H 1.92 -1.35 -1.38

O=S(=O)(Nc1cccnn1)[C@H]1CC[C@H]2CCCCN[C@H]2C1, C14H22N4O2S

Frequencies (harmonic, cm-1): 19, 26, 33, 65, 90, 107, 137, 146, 180, 205, 224, 251, 269, 276, 306, 315, 325, 359, 368, 384, 401, 423, 458, 501, 514, 529, 548, 569, 595, 607, 636, 643, 693, 741, 762, 764, 784, 821, 826, 850, 864, 879, 891, 915, 928, 945, 957, 972, 989, 1002, 1017, 1036, 1038, 1060, 1066, 1073, 1100, 1118, 1120, 1131, 1137, 1150, 1180, 1184, 1195, 1201, 1206, 1210, 1235, 1255, 1264, 1284, 1301, 1310, 1317, 1320, 1335, 1340, 1355, 1360, 1372, 1373, 1384, 1386, 1397, 1402, 1407, 1421, 1425, 1466, 1474, 1481, 1491, 1494, 1495, 1497, 1500, 1512, 1516, 1608, 1629, 2941, 2945, 2990, 3014, 3027, 3028, 3036, 3041, 3046, 3057, 3069, 3072, 3075, 3080, 3082, 3092, 3112, 3199, 3213, 3234, 3532, 3549
Zero-point energy: 230.4 kcal/mol
Entropy at 298.15 K (vibrations below 60 cm^-1 counted as 60): 578.3 J/(mol K)
Rotational constants (GHz): 0.413, 0.193, 0.156

43
O=S(=O)(Nc1cccnn1)[C@H]1CC[C@H]2CCCCN[C@H]2C1 C14H22N4O2S
H 2.29 3.16 -2.82
H 1.95 2.75 0.17
H -0.58 -1.38 0.44
C 2.61 2.72 -1.87
C -1.47 -1.39 -1.55
H -1.23 1.04 0.92
C -1.49 -1.23 3.06
H 2.06 -0.34 -3.31
H 1.36 4.09 -0.81
C 0.63 -1.74 4.54
C -1.13 -2.58 3.19
H -1.11 0.32 -2.84
C 1.70 0.50 -2.72
H -1.72 -3.35 2.72
N -0.82 -0.23 3.63
H -0.45 2.84 -0.60
N 0.29 2.33 -1.07
O -2.92 -2.75 0.79
H 3.53 3.23 -1.57
H -0.28 -1.14 -3.33
N -2.61 -0.82 2.33
C 0.67 -0.05 -1.73
H -1.89 1.11 -0.72
S -2.86 -1.32 0.77
C -0.02 -2.83 3.96
C 2.88 1.24 -2.09
C -1.14 0.63 -0.09
H 3.74 1.15 -2.75
H 1.13 -0.91 -1.22
H -1.17 -2.44 -1.57
H -2.50 -1.34 -1.89
H 0.97 0.82 0.21
C -0.57 -0.55 -2.46
H -2.79 0.17 2.43
O -3.95 -0.54 0.30
N 0.24 -0.49 4.39
C -1.38 -0.87 -0.10
H 1.51 -1.88 5.16
H 1.19 1.17 -3.41
H 3.17 0.76 -1.15
C 0.27 0.95 -0.62
C 1.55 3.02 -0.82
H 0.33 -3.84 4.12

O=S(=O)(Nc1cccnn1)[C@H]1CC[C@@H]2CCCCN[C@@H]2C1, C14H22N4O2S

Frequencies (harmonic, cm-1): 21, 27, 34, 67, 90, 107, 136, 154, 192, 196, 233, 256, 278, 286, 302, 317, 331, 368, 382, 384, 391, 423, 462, 490, 509, 520, 553, 558, 590, 628, 637, 659, 699, 718, 764, 787, 793, 813, 824, 852, 860, 862, 890, 908, 915, 936, 958, 964, 984, 1001, 1014, 1017, 1036, 1050, 1066, 1075, 1088, 1089, 1119, 1121, 1128, 1146, 1167, 1183, 1190, 1198, 1202, 1229, 1235, 1251, 1265, 1277, 1295, 1309, 1317, 1320, 1332, 1342, 1344, 1369, 1372, 1375, 1385, 1390, 1397, 1400, 1407, 1414, 1423, 1467, 1474, 1479, 1485, 1485, 1496, 1502, 1502, 1507, 1508, 1608, 1629, 3000, 3008, 3010, 3014, 3026, 3032, 3034, 3038, 3045, 3056, 3058, 3067, 3071, 3073, 3081, 3092, 3118, 3198, 3213, 3236, 3513, 3545
Zero-point energy: 230.3 kcal/mol
Entropy at 298.15 K (vibrations below 60 cm^-1 counted as 60): 576.7 J/(mol K)
Rotational constants (GHz): 0.464, 0.173, 0.154

43
O=S(=O)(Nc1cccnn1)[C@H]1CC[C@@H]2CCCCN[C@@H]2C1 C14H22N4O2S
O 2.22 -1.61 2.88
H -2.12 3.15 -1.95
H -1.36 4.71 -1.76
C 1.64 -3.98 -2.43
H -2.49 -0.16 1.55
H -1.02 1.70 2.25
C -0.01 3.07 -1.54
C 0.39 -4.60 -2.45
H 0.53 2.77 0.81
H 0.93 -3.54 1.85
H -1.73 -0.20 -0.02
H 2.21 1.01 0.56
N 0.06 -4.25 -0.20
C -0.47 -0.94 1.56
H 2.22 -3.90 -3.34
C 0.85 -0.64 0.86
H -1.18 4.24 0.75
H -0.50 1.10 -1.29
N 0.19 1.75 -0.94
C 2.11 -3.50 -1.24
C -2.29 2.38 0.64
H -3.03 2.49 1.44
C 0.21 1.77 0.52
N -0.37 -4.74 -1.36
H 0.78 -0.86 -0.21
C -1.39 3.70 -1.34
C -1.91 3.75 0.09
H -0.34 -0.80 2.63
C -1.15 1.49 1.18
H 1.40 0.98 2.14
H 0.75 3.73 -1.12
S 2.15 -1.71 1.45
C -1.54 0.02 1.04
C 1.25 -3.66 -0.14
H 3.07 -3.02 -1.12
H -0.79 -1.97 1.38
H 0.19 2.99 -2.60
C 1.27 0.81 1.07
H -2.79 4.38 0.11
H -2.81 1.84 -0.16
H -0.03 -5.01 -3.35
N 1.61 -3.25 1.16
O 3.30 -1.49 0.64

O=S(=O)(Nc1cccnn1)[C@H]1CCC[C@@H]2CCCCC[C@H]21, C15H23N3O2S

Frequencies (harmonic, cm-1): 16, 28, 34, 79, 97, 133, 146, 162, 174, 204, 234, 258, 277, 282, 310, 320, 339, 348, 364, 376, 384, 420, 450, 487, 516, 521, 529, 562, 582, 618, 636, 662, 699, 719, 763, 790, 803, 822, 830, 843, 852, 871, 875, 882, 913, 924, 956, 968, 974, 991, 1008, 1016, 1036, 1049, 1067, 1073, 1081, 1085, 1109, 1119, 1130, 1140, 1146, 1159, 1183, 1193, 1199, 1206, 1226, 1245, 1257, 1264, 1293, 1302, 1305, 1310, 1315, 1341, 1343, 1349, 1358, 1373, 1377, 1387, 1393, 1395, 1401, 1402, 1408, 1416, 1425, 1467, 1474, 1487, 1489, 1490, 1494, 1496, 1502, 1506, 1508, 1607, 1628, 2976, 3002, 3009, 3016, 3021, 3024, 3025, 3035, 3042, 3047, 3052, 3062, 3064, 3069, 3070, 3072, 3078, 3087, 3107, 3198, 3213, 3234, 3554
Zero-point energy: 237.5 kcal/mol
Entropy at 298.15 K (vibrations below 60 cm^-1 counted as 60): 572.8 J/(mol K)
Rotational constants (GHz): 0.545, 0.180, 0.164

44
O=S(=O)(Nc1cccnn1)[C@H]1CCC[C@@H]2CCCCC[C@H]21 C15H23N3O2S
H -0.65 -3.80 0.02
H 1.33 -2.39 -2.57
H -2.37 -2.12 0.37
H 2.71 -2.58 0.13
H 0.46 -2.98 1.11
S -1.78 0.70 -0.81
H 3.42 -1.42 -2.60
H -1.24 3.67 -0.67
C -0.35 -2.82 0.38
H 3.53 0.75 -1.56
O -1.13 1.60 -1.71
N -2.83 1.61 0.10
C 1.48 0.23 -1.20
H -0.62 -1.83 -1.49
O -2.57 -0.38 -1.29
C -1.60 3.72 0.34
H 3.29 -3.50 -1.24
H -0.20 1.07 0.81
C -1.88 4.73 2.47
C 1.31 -2.73 -1.53
H -0.70 5.59 0.89
H 1.03 -3.78 -1.57
H -0.45 -0.75 2.30
N -2.93 2.73 2.09
H -2.07 -0.21 1.92
H -3.50 1.03 0.60
H -1.70 5.52 3.19
H -1.84 -2.71 1.94
C -1.53 -2.14 1.06
C 0.20 -1.99 -0.78
H 1.30 1.29 -1.00
N -2.67 3.75 2.90
C 2.73 -2.60 -0.96
C -1.32 4.76 1.20
H 3.23 0.09 0.03
C 3.48 -1.39 -1.51
H 4.54 -1.47 -1.26
C -2.42 2.71 0.86
H 1.17 0.07 -2.23
C -1.19 -0.71 1.50
H 1.27 -0.81 0.64
C -0.56 0.13 0.39
C 0.63 -0.61 -0.24
C 2.98 -0.03 -1.03

O=S(=O)(Nc1cccnn1)[C@H]1CCO[C@H]2CCCC[C@H]2CC1, C15H23N3O3S

Frequencies (harmonic, cm-1): 28, 42, 62, 67, 107, 130, 146, 166, 187, 196, 221, 249, 263, 272, 285, 300, 316, 333, 352, 370, 387, 391, 413, 463, 486, 494, 507, 532, 552, 576, 625, 632, 634, 650, 706, 746, 761, 781, 799, 820, 829, 845, 855, 870, 882, 907, 926, 929, 950, 960, 973, 983, 1012, 1014, 1038, 1052, 1062, 1069, 1072, 1087, 1110, 1113, 1128, 1148, 1158, 1166, 1175, 1179, 1197, 1208, 1229, 1237, 1249, 1275, 1279, 1288, 1308, 1314, 1334, 1337, 1347, 1355, 1364, 1368, 1375, 1377, 1389, 1391, 1397, 1407, 1414, 1420, 1426, 1430, 1476, 1484, 1488, 1494, 1494, 1503, 1506, 1508, 1511, 1517, 1609, 1630, 2974, 3012, 3015, 3016, 3022, 3030, 3030, 3035, 3041, 3045, 3060, 3065, 3066, 3081, 3085, 3096, 3097, 3124, 3125, 3196, 3212, 3253, 3398
Zero-point energy: 241.0 kcal/mol
Entropy at 298.15 K (vibrations below 60 cm^-1 counted as 60): 583.1 J/(mol K)
Rotational constants (GHz): 0.346, 0.262, 0.180

45
O=S(=O)(Nc1cccnn1)[C@H]1CCO[C@H]2CCCC[C@H]2CC1 C15H23N3O3S
C -0.74 1.30 -1.27
H -3.65 0.36 0.03
C 0.78 3.30 -0.85
H 1.18 0.51 -1.84
H -1.03 3.31 -1.99
C -1.37 1.54 0.11
C -0.44 2.26 1.07
N 1.83 -0.50 1.76
O -2.00 -3.22 1.04
H 0.74 0.13 -0.20
C 2.27 -2.85 1.56
C 1.41 -1.75 1.55
N 3.12 -0.25 1.98
H 4.34 -3.38 1.79
H 0.27 2.45 -2.78
H -3.19 -1.00 1.07
C 0.09 3.56 0.48
H -0.99 2.44 1.99
C -2.60 -1.24 -0.98
C -0.09 -1.17 -1.74
C -1.24 -1.94 -1.09
O 0.15 -3.87 -0.01
C 3.98 -1.26 1.97
H 0.78 4.03 1.19
H 1.89 -3.85 1.41
H 5.01 -0.98 2.14
H -0.46 -0.95 1.52
H -2.29 2.13 -0.03
H 1.15 4.23 -1.28
H -0.38 -1.05 -2.78
H -2.72 -0.66 -1.90
C 3.60 -2.58 1.76
O -1.72 0.32 0.76
C 0.34 0.21 -1.21
N 0.03 -1.84 1.41
H -0.73 4.27 0.33
H 0.78 -1.83 -1.75
H 0.39 1.60 1.32
H 1.65 2.65 -0.69
C -0.20 2.63 -1.81
H -1.52 0.98 -1.96
H -1.40 -2.81 -1.74
H -3.38 -2.00 -0.98
C -2.86 -0.36 0.25
S -0.78 -2.86 0.39

O=S(=O)(Nc1cccnn1)[C@H]1CCO[C@H]2CCCC[C@@H]2CC1, C15H23N3O3S

Frequencies (harmonic, cm-1): 23, 30, 34, 51, 85, 106, 135, 151, 181, 191, 219, 240, 258, 281, 287, 307, 321, 334, 347, 372, 384, 392, 414, 446, 456, 490, 505, 519, 550, 554, 559, 617, 632, 645, 696, 721, 764, 788, 816, 823, 838, 850, 856, 868, 887, 916, 921, 947, 957, 966, 978, 987, 1016, 1036, 1038, 1063, 1067, 1068, 1075, 1080, 1107, 1119, 1125, 1141, 1156, 1162, 1180, 1183, 1195, 1200, 1215, 1224, 1254, 1261, 1284, 1288, 1303, 1309, 1316, 1323, 1342, 1343, 1357, 1362, 1373, 1380, 1382, 1388, 1392, 1402, 1407, 1417, 1420, 1428, 1468, 1474, 1481, 1489, 1492, 1495, 1500, 1506, 1508, 1510, 1608, 1629, 2979, 2992, 2998, 3005, 3016, 3018, 3026, 3026, 3034, 3045, 3055, 3064, 3070, 3078, 3080, 3087, 3092, 3118, 3122, 3198, 3213, 3235, 3545
Zero-point energy: 240.4 kcal/mol
Entropy at 298.15 K (vibrations below 60 cm^-1 counted as 60): 593.4 J/(mol K)
Rotational constants (GHz): 0.521, 0.143, 0.123

45
O=S(=O)(Nc1cccnn1)[C@H]1CCO[C@H]2CCCC[C@@H]2CC1 C15H23N3O3S
H -1.88 -0.96 3.79
H -3.29 -0.90 0.05
H -2.08 -0.38 -2.00
H -1.68 0.75 -0.74
H 0.15 1.54 0.30
H -2.22 -2.24 -0.38
N 3.56 -0.60 -2.64
C 0.61 0.72 0.87
O -1.63 -1.22 1.23
C -0.95 1.59 4.31
H 0.28 0.26 -1.96
H -2.16 0.78 1.33
H -2.89 0.95 5.01
C 1.96 -0.48 -4.44
H 4.53 1.68 -4.74
C -2.37 -0.16 3.23
H -0.67 2.57 2.42
H 1.59 1.10 1.18
C 2.71 0.52 -5.00
N 4.30 0.36 -3.21
C -2.37 1.12 4.06
H 0.30 -0.30 2.72
S 0.18 -2.02 -2.22
H -0.43 0.85 4.93
H -3.39 -0.49 3.02
H 1.05 -0.86 -4.88
C -1.56 -0.29 -1.05
H -2.92 1.90 3.53
C -0.06 -0.52 -1.27
H -0.94 2.53 4.87
C -0.20 1.77 3.00
H 2.42 0.99 -5.93
H 0.68 -1.42 0.54
C 0.84 -0.50 -0.03
H 2.34 -2.37 -1.76
C 2.44 -1.00 -3.23
O -0.04 -3.16 -1.39
O -0.52 -1.86 -3.46
C -1.63 0.03 1.92
C -0.20 0.49 2.15
H 0.83 2.08 3.18
C 3.89 0.91 -4.34
N 1.80 -2.05 -2.56
C -2.24 -1.21 -0.04
H 1.87 -0.49 -0.38